Conformers of C=CCc1ccc(-c2ccc(C#N)cc2)[nH]1, computed (gas phase, atoms numbered as in the SMILES, hydrogens last, machine-learned potential, ±0.4 kJ/mol)

| conformer | shape | energy above the lowest (kJ/mol) |
| --- | --- | --- |
| 1 | C1-C2-C3-C4 113°; C2-C3-C4-C5 138°; C6-C7-C8-C9 19° | 0.00 |
| 2 | C1-C2-C3-C4 -114°; C2-C3-C4-C5 -137°; C6-C7-C8-C9 169° | 0.19 |
| 3 | C1-C2-C3-C4 -7°; C2-C3-C4-C5 109°; C6-C7-C8-C9 159° | 2.52 |
| 4 | C1-C2-C3-C4 -119°; C2-C3-C4-C5 29°; C6-C7-C8-C9 20° | 5.87 |
| 5 | C1-C2-C3-C4 123°; C2-C3-C4-C5 -68°; C6-C7-C8-C9 159° | 8.10 |